# Conformers, calculated (isolated molecules, atoms numbered as in the SMILES, hydrogens last, from a machine-learned potential, ±0.4 kJ/mol)

## C#C[C@@H](NC(C)=O)OC(=O)c1ccc([C@H](O)C(C)C)cc1

{"conformer": "1", "shape": "C2-C3-N4-C5 -157°; C3-N4-C5-C6 -176°; C2-C3-O8-C9 84°; C3-O8-C9-O10 -4°; O8-C9-C11-C12 -2°", "energy_above_the_lowest_kj_per_mol": 0.00}
{"conformer": "2", "shape": "C2-C3-N4-C5 -157°; C3-N4-C5-C6 -173°; C2-C3-O8-C9 83°; C3-O8-C9-O10 -2°; O8-C9-C11-C12 178°", "energy_above_the_lowest_kj_per_mol": 4.49}
{"conformer": "3", "shape": "C2-C3-N4-C5 -155°; C3-N4-C5-C6 14°; C2-C3-O8-C9 117°; C3-O8-C9-O10 0°; O8-C9-C11-C12 1°", "energy_above_the_lowest_kj_per_mol": 6.88}
{"conformer": "4", "shape": "C2-C3-N4-C5 61°; C3-N4-C5-C6 -18°; C2-C3-O8-C9 159°; C3-O8-C9-O10 -2°; O8-C9-C11-C12 -180°", "energy_above_the_lowest_kj_per_mol": 7.19}
{"conformer": "5", "shape": "C2-C3-N4-C5 55°; C3-N4-C5-C6 172°; C2-C3-O8-C9 164°; C3-O8-C9-O10 0°; O8-C9-C11-C12 178°", "energy_above_the_lowest_kj_per_mol": 11.10}

## C#C[C@@H](N[C@@H](S)CB(O)O)c1cc([C@@H](C)CC(=O)OC)[nH]n1

{"conformer": "1", "shape": "C2-C3-N4-C5 -179°; C3-N4-C5-S6 54°; N4-C5-S6-H27 -73°; N4-C5-C7-B8 -68°; C5-C7-B8-O9 -123°; hydrogen bond N4-H···O10 2.18 Å", "energy_above_the_lowest_kj_per_mol": 0.00}
{"conformer": "2", "shape": "C2-C3-N4-C5 -91°; C3-N4-C5-S6 -59°; N4-C5-S6-H27 -66°; N4-C5-C7-B8 164°; C5-C7-B8-O9 -152°; hydrogen bond N4-H···N22 2.15 Å", "energy_above_the_lowest_kj_per_mol": 5.40}
{"conformer": "3", "shape": "C2-C3-N4-C5 -175°; C3-N4-C5-S6 70°; N4-C5-S6-H27 58°; N4-C5-C7-B8 -179°; C5-C7-B8-O9 133°", "energy_above_the_lowest_kj_per_mol": 23.77}
{"conformer": "4", "shape": "C2-C3-N4-C5 68°; C3-N4-C5-S6 78°; N4-C5-S6-H27 107°; N4-C5-C7-B8 55°; C5-C7-B8-O9 -125°", "energy_above_the_lowest_kj_per_mol": 23.91}

## C#C[C@@](NC)(C(=O)c1occ(O)c1CC)N(N)C(=O)O[Si](C)(C)C

{"conformer": "1", "shape": "C2-C3-N4-C5 36°; C2-C3-C6-O7 -109°; C3-C6-C8-O9 22°; C10-C11-O12-H31 178°; C11-C13-C14-C15 93°", "energy_above_the_lowest_kj_per_mol": 0.00}
{"conformer": "2", "shape": "C2-C3-N4-C5 -60°; C2-C3-C6-O7 108°; C3-C6-C8-O9 6°; C10-C11-O12-H31 179°; C11-C13-C14-C15 -102°; hydrogen bond N4-H···O19 2.03 Å", "energy_above_the_lowest_kj_per_mol": 4.66}
{"conformer": "3", "shape": "C2-C3-N4-C5 151°; C2-C3-C6-O7 127°; C3-C6-C8-O9 -4°; C10-C11-O12-H31 -179°; C11-C13-C14-C15 99°", "energy_above_the_lowest_kj_per_mol": 9.56}
{"conformer": "4", "shape": "C2-C3-N4-C5 53°; C2-C3-C6-O7 -20°; C3-C6-C8-O9 -163°; C10-C11-O12-H31 -1°; C11-C13-C14-C15 -78°", "energy_above_the_lowest_kj_per_mol": 13.50}
{"conformer": "5", "shape": "C2-C3-N4-C5 166°; C2-C3-C6-O7 96°; C3-C6-C8-O9 0°; C10-C11-O12-H31 179°; C11-C13-C14-C15 -100°; hydrogen bond N17-H···O19 2.06 Å", "energy_above_the_lowest_kj_per_mol": 20.54}

## C#C[C@@H](NC)OC(=O)c1conn1

{"conformer": "1", "shape": "C2-C3-N4-C5 60°; C2-C3-O6-C7 164°; C3-O6-C7-O8 0°; O6-C7-C9-C10 178°", "energy_above_the_lowest_kj_per_mol": 0.00}
{"conformer": "2", "shape": "C2-C3-N4-C5 61°; C2-C3-O6-C7 165°; C3-O6-C7-O8 0°; O6-C7-C9-C10 1°", "energy_above_the_lowest_kj_per_mol": 0.15}
{"conformer": "3", "shape": "C2-C3-N4-C5 -179°; C2-C3-O6-C7 84°; C3-O6-C7-O8 0°; O6-C7-C9-C10 178°", "energy_above_the_lowest_kj_per_mol": 2.38}
{"conformer": "4", "shape": "C2-C3-N4-C5 -179°; C2-C3-O6-C7 -68°; C3-O6-C7-O8 -1°; O6-C7-C9-C10 -179°", "energy_above_the_lowest_kj_per_mol": 4.26}
{"conformer": "5", "shape": "C2-C3-N4-C5 60°; C2-C3-O6-C7 83°; C3-O6-C7-O8 2°; O6-C7-C9-C10 3°", "energy_above_the_lowest_kj_per_mol": 8.51}

## C#C[C@@H](NC)S(=O)(=O)[C@H]1CCCCOC1

{"conformer": "1", "shape": "C2-C3-N4-C5 -66°; C2-C3-S6-O7 61°; C3-S6-C9-C10 180°", "energy_above_the_lowest_kj_per_mol": 0.00}
{"conformer": "2", "shape": "C2-C3-N4-C5 -63°; C2-C3-S6-O7 61°; C3-S6-C9-C10 94°", "energy_above_the_lowest_kj_per_mol": 3.59}
{"conformer": "3", "shape": "C2-C3-N4-C5 -63°; C2-C3-S6-O7 53°; C3-S6-C9-C10 -50°", "energy_above_the_lowest_kj_per_mol": 4.01}
{"conformer": "4", "shape": "C2-C3-N4-C5 58°; C2-C3-S6-O7 -38°; C3-S6-C9-C10 170°", "energy_above_the_lowest_kj_per_mol": 4.36}
{"conformer": "5", "shape": "C2-C3-N4-C5 58°; C2-C3-S6-O7 80°; C3-S6-C9-C10 91°", "energy_above_the_lowest_kj_per_mol": 5.68}

## C#C[C@@H](NC)c1ncc(N)c(C)c1Cl

{"conformer": "1", "shape": "C2-C3-N4-C5 -53°; C2-C3-C6-N7 -90°; C8-C9-N10-H22 150°", "energy_above_the_lowest_kj_per_mol": 0.00}
{"conformer": "2", "shape": "C2-C3-N4-C5 -63°; C2-C3-C6-N7 117°; C8-C9-N10-H22 20°", "energy_above_the_lowest_kj_per_mol": 6.22}
{"conformer": "3", "shape": "C2-C3-N4-C5 68°; C2-C3-C6-N7 -24°; C8-C9-N10-H22 20°", "energy_above_the_lowest_kj_per_mol": 10.98}
{"conformer": "4", "shape": "C2-C3-N4-C5 -160°; C2-C3-C6-N7 120°; C8-C9-N10-H22 -150°", "energy_above_the_lowest_kj_per_mol": 11.31}
{"conformer": "5", "shape": "C2-C3-N4-C5 -159°; C2-C3-C6-N7 121°; C8-C9-N10-H22 150°", "energy_above_the_lowest_kj_per_mol": 11.56}